Bond lengths and angles (calculated, gas phase, atoms numbered as in the SMILES, hydrogens last):

CC(=O)CC(=N)OCC(N)=O:

bond	length (Å)
C1-C2	1.502
C2=O3	1.211
C2-C4	1.520
C4-C5	1.500
C5=N6	1.265
C5-O7	1.347
O7-C8	1.428
C8-C9	1.519
C9-N10	1.347
C9=O11	1.217

angle	value (degrees)
C1-C2-O3	122.2
C1-C2-C4	115.9
O3-C2-C4	121.9
C2-C4-C5	112.4
C4-C5-N6	128.5
C4-C5-O7	109.6
N6-C5-O7	121.9
C5-O7-C8	116.4
O7-C8-C9	114.7
C8-C9-N10	116.9
C8-C9-O11	118.6
N10-C9-O11	124.4

C[C@H]([C@H]1CCS1)[C@](N)(C#N)/C=N\c1cnccn1:

bond	length (Å)
C1-C2	1.528
C2-C3	1.517
C3-C4	1.537
C4-C5	1.534
C5-S6	1.833
C2-C7	1.555
C7-N8	1.459
C7-C9	1.480
C9#N10	1.156
C7-C11	1.539
C11=N12	1.269
N12-C13	1.397
C13:C14	1.403
C14:N15	1.325
N15:C16	1.339
C16:C17	1.385
C17:N18	1.338
S6-C3	1.847
N18:C13	1.331

angle	value (degrees)
C1-C2-C3	110.1
C1-C2-C7	111.3
C3-C2-C7	111.6
C2-C3-C4	116.8
C2-C3-S6	117.5
C4-C3-S6	90.0
C3-C4-C5	95.9
C4-C5-S6	90.7
C5-S6-C3	76.6
C2-C7-N8	117.5
C2-C7-C9	107.3
C2-C7-C11	113.2
N8-C7-C9	106.8
N8-C7-C11	105.1

CC(=O)C[C@H]1CC[C@@H]([SiH3])C1:

bond	length (Å)
C1-C2	1.508
C2=O3	1.212
C2-C4	1.514
C4-C5	1.515
C5-C6	1.529
C6-C7	1.543
C7-C8	1.555
C8-Si9	1.866
C8-C10	1.537
C10-C5	1.528

angle	value (degrees)
C1-C2-O3	121.7
C1-C2-C4	116.2
O3-C2-C4	122.1
C2-C4-C5	114.4
C4-C5-C6	113.4
C4-C5-C10	114.8
C6-C5-C10	102.4
C5-C6-C7	105.4
C6-C7-C8	105.8
C7-C8-Si9	113.3
C7-C8-C10	104.6
Si9-C8-C10	114.2
C8-C10-C5	103.3

COCC(=C=O)Oc1ccccc1:

bond	length (Å)
C1-O2	1.411
O2-C3	1.414
C3-C4	1.482
C4=C5	1.325
C5=O6	1.162
C4-O7	1.386
O7-C8	1.384
C8:C9	1.387
C9:C10	1.393
C10:C11	1.389
C11:C12	1.392
C12:C13	1.387
C13:C8	1.391

angle	value (degrees)
C1-O2-C3	111.1
O2-C3-C4	110.7
C3-C4-C5	121.5
C3-C4-O7	120.6
C5-C4-O7	117.7
C4-C5-O6	179.6
C4-O7-C8	118.2
O7-C8-C9	124.0
O7-C8-C13	114.9
C9-C8-C13	121.1
C8-C9-C10	118.7
C9-C10-C11	121.0
C10-C11-C12	119.4
C11-C12-C13	120.4

O=C(O)c1cccc(OC(=O)[C@H]2C[C@@H](Cl)CCN2)c1C(F)(F)F:

bond	length (Å)
O1=C2	1.201
C2-O3	1.343
C2-C4	1.496
C4:C5	1.391
C5:C6	1.388
C6:C7	1.385
C7:C8	1.386
C8-O9	1.385
O9-C10	1.364
C10=O11	1.196
C10-C12	1.509
C12-C13	1.528
C13-C14	1.519
C14-Cl15	1.792
C14-C16	1.517
C16-C17	1.523
C17-N18	1.455
C8:C19	1.392
C19-C20	1.510
C20-F21	1.335
C20-F22	1.340
C20-F23	1.334
C19:C4	1.400
N18-C12	1.447

angle	value (degrees)
O1-C2-O3	123.7
O1-C2-C4	124.2
O3-C2-C4	111.8
C2-C4-C5	115.4
C2-C4-C19	124.4
C5-C4-C19	120.1
C4-C5-C6	120.5
C5-C6-C7	119.9
C6-C7-C8	119.3
C7-C8-O9	119.4
C7-C8-C19	121.9
O9-C8-C19	118.7
C8-O9-C10	116.7
O9-C10-O11	123.7

CC(=O)C/C=N/OC(=O)C[SiH3]:

bond	length (Å)
C1-C2	1.504
C2=O3	1.210
C2-C4	1.519
C4-C5	1.489
C5=N6	1.272
N6-O7	1.415
O7-C8	1.373
C8=O9	1.194
C8-C10	1.496
C10-Si11	1.884

angle	value (degrees)
C1-C2-O3	122.6
C1-C2-C4	115.9
O3-C2-C4	121.5
C2-C4-C5	112.3
C4-C5-N6	117.7
C5-N6-O7	108.7
N6-O7-C8	112.4
O7-C8-O9	124.9
O7-C8-C10	108.8
O9-C8-C10	126.3
C8-C10-Si11	111.6